## Bonds broken and formed, computed (gas phase, 298.15 K, bond dissociation enthalpies in kJ/mol, ±2 kJ/mol)

COc1cccc(N(C)C)c1N + O -> NO + COc1cccc(N(C)C)c1; broken N-C in COc1cccc(N(C)C)c1N 433, O-H in O 496; formed N-O in NO 266, C-H in COc1cccc(N(C)C)c1 466; ΔH 929 - 732 = 197 kJ/mol

CSc1ccc2c(Cc3ccccc3)c[nH]c2c1 + CCl -> CSc1ccc2c(C)c[nH]c2c1 + ClCc1ccccc1; broken C-C in CSc1ccc2c(Cc3ccccc3)c[nH]c2c1 412, C-Cl in CCl 350; formed C-C in CSc1ccc2c(C)c[nH]c2c1 462, C-Cl in ClCc1ccccc1 300; ΔH 762 - 762 = 0 kJ/mol

C#CCCC(O)OC + [H][H] -> C#CC + COC(C)O; broken C-C in C#CCCC(O)OC 337, H-H in [H][H] 435; formed C-H in C#CC 383, C-H in COC(C)O 432; ΔH 772 - 815 = -43 kJ/mol

CC(=O)NCC(O)COC(C)=O + [H][H] -> CC(N)=O + CC(=O)OCC(C)O; broken N-C in CC(=O)NCC(O)COC(C)=O 414, H-H in [H][H] 435; formed N-H in CC(N)=O 467, C-H in CC(=O)OCC(C)O 431; ΔH 849 - 898 = -49 kJ/mol

CN(C)c1cccc(C(=O)OCF)c1 + F -> CN(C)c1cccc(C(=O)OC(F)F)c1 + [H][H]; broken C-H in CN(C)c1cccc(C(=O)OCF)c1 423, F-H in F 570; formed C-F in CN(C)c1cccc(C(=O)OC(F)F)c1 519, H-H in [H][H] 435; ΔH 993 - 954 = 39 kJ/mol